## Calculated bond lengths and angles (isolated molecules, atoms numbered as in the SMILES, hydrogens last)

### CON/C(=N\c1cnno1)OCCc1ncsn1

bond	length (Å)
C1-O2	1.429
O2-N3	1.387
N3-C4	1.358
C4=N5	1.292
N5-C6	1.356
C6:C7	1.368
C7:N8	1.364
N8:N9	1.250
N9:O10	1.469
C4-O11	1.328
O11-C12	1.437
C12-C13	1.523
C13-C14	1.493
C14:N15	1.370
N15:C16	1.306
C16:S17	1.704
S17:N18	1.646
O10:C6	1.342
N18:C14	1.316

angle	value (degrees)
C1-O2-N3	108.9
O2-N3-C4	118.3
N3-C4-N5	126.9
N3-C4-O11	112.2
N5-C4-O11	120.8
C4-N5-C6	123.3
N5-C6-C7	128.4
N5-C6-O10	123.8
C7-C6-O10	107.8
C6-C7-N8	107.5
C7-N8-N9	111.9
N8-N9-O10	106.9
N9-O10-C6	106.0
C4-O11-C12	117.8

### NC(=O)[C@@]1(N)C[C@@H]1F

bond	length (Å)
N1-C2	1.348
C2=O3	1.220
C2-C4	1.500
C4-N5	1.436
C4-C6	1.525
C6-C7	1.476
C7-F8	1.367
C7-C4	1.506

angle	value (degrees)
N1-C2-O3	124.3
N1-C2-C4	114.5
O3-C2-C4	121.2
C2-C4-N5	117.0
C2-C4-C6	115.1
C2-C4-C7	113.7
N5-C4-C6	121.2
N5-C4-C7	118.3
C6-C4-C7	58.3
C4-C6-C7	60.2
C6-C7-F8	117.6
C6-C7-C4	61.5
F8-C7-C4	115.6

### NC(=O)[C@@]1(N)C[C@H]1F

bond	length (Å)
N1-C2	1.360
C2=O3	1.217
C2-C4	1.510
C4-N5	1.432
C4-C6	1.526
C6-C7	1.479
C7-F8	1.374
C7-C4	1.501

angle	value (degrees)
N1-C2-O3	122.5
N1-C2-C4	117.9
O3-C2-C4	119.5
C2-C4-N5	116.3
C2-C4-C6	117.8
C2-C4-C7	123.3
N5-C4-C6	114.8
N5-C4-C7	113.4
C6-C4-C7	58.5
C4-C6-C7	59.9
C6-C7-F8	117.7
C6-C7-C4	61.6
F8-C7-C4	119.9

### CSc1ccc2ccc(N(C)C)cc2n1

bond	length (Å)
C1-S2	1.795
S2-C3	1.757
C3:C4	1.424
C4:C5	1.364
C5:C6	1.415
C6:C7	1.410
C7:C8	1.369
C8:C9	1.425
C9-N10	1.385
N10-C11	1.450
N10-C12	1.447
C9:C13	1.389
C13:C14	1.408
C14:N15	1.371
N15:C3	1.308
C14:C6	1.414

angle	value (degrees)
C1-S2-C3	100.7
S2-C3-C4	116.0
S2-C3-N15	119.6
C4-C3-N15	124.4
C3-C4-C5	118.1
C4-C5-C6	119.5
C5-C6-C7	123.7
C5-C6-C14	118.0
C7-C6-C14	118.3
C6-C7-C8	121.3
C7-C8-C9	120.9
C8-C9-N10	120.0
C8-C9-C13	118.3
N10-C9-C13	121.7